Enthalpies of isomers, calculated (isolated molecules, 298.15 K)

C15H21OP (±3 kJ/mol)

isomer: ΔH relative to the lowest isomer listed (kJ/mol)
- COc1ccc([C@@H]2C=CCC[C@H]2P(C)C)cc1: 0.0
- C=C[C@@H](C[C@H](C=C)P(C)C)Oc1ccccc1: 78.4

C10H19N (±0.9 kJ/mol)

- C=C[C@@H](C)N/C=C/C(C)(C)C: 0.0
- C=C[C@@H](C)N/C=C\C(C)(C)C: 5.9

C3H8N2O2S (±0.8 kJ/mol)

- C[S@@](=O)C/C(N)=N/O: 0.0
- C[S@@](=O)C/C(N)=N\O: 15.8

C11H12O (±2 kJ/mol)

- C=CCc1ccc(C(C)=O)cc1: 0.0
- CC(=O)c1ccc(C2CC2)cc1: 20.8
- CC(=O)c1ccccc1C1CC1: 37.5
- O=Cc1ccc(C2CCC2)cc1: 39.9
- Cc1ccc(C2CC2)c(C=O)c1: 45.5
- C=C(C)c1ccc([C@@H]2CO2)cc1: 109.5
- C=CCc1ccc([C@@H]2CO2)cc1: 126.8
- c1cc([C@@H]2CO2)ccc1C1CC1: 149.1

C5H11NO2S (±1.7 kJ/mol)

- CCCC(=N)S(C)(=O)=O: 0.0
- COCCC(=N)[S@@](C)=O: 85.4
- CS/C(CCCO)=N/O: 88.7
- CSCC(C)(C)[N+](=O)[O-]: 163.4
- CSCC[C@@H](C)[N+](=O)[O-]: 173.7
- CS[C@@H](C)CC[N+](=O)[O-]: 179.8

C13H13ClO2 (±1.1 kJ/mol)

- CC(=O)O/C(=C\c1ccc(Cl)cc1)C1CC1: 0.0
- CC(=O)O/C(=C/c1ccc(Cl)cc1)C1CC1: 2.3

C14H18N4O (±1.2 kJ/mol)

- C[C@@H](C/C=C/c1ccccc1)[C@H](O)Cn1ncnn1: 0.0
- C[C@@H](C/C=C/c1ccccc1)[C@@H](O)Cn1ncnn1: 4.4
- C[C@@H](C/C=C\c1ccccc1)[C@@H](O)Cn1ncnn1: 5.9
- C[C@@H](C/C=C\c1ccccc1)[C@H](O)Cn1ncnn1: 12.2

C8H11NO (±0.8 kJ/mol)

- C#CCC/C(=N\O)C1CC1: 0.0
- C#CCC/C(=N/O)C1CC1: 1.9